Computed vibrations (isolated molecules, harmonic)

CCO[C@H]1[C@H](F)[C@@H]2CCC[C@@H]2C[C@@]1(CNN)NO, C12H24FN3O2

Vibrational wavenumbers, cm⁻¹: 45, 51, 58, 70, 77, 98, 114, 124, 137, 154, 214, 220, 229, 246, 251, 275, 291, 307, 311, 329, 362, 368, 422, 437, 485, 487, 536, 556, 623, 663, 673, 699, 785, 804, 820, 824, 841, 883, 893, 908, 912, 925, 950, 953, 976, 1008, 1014, 1026, 1039, 1053, 1068, 1072, 1083, 1115, 1133, 1146, 1149, 1160, 1172, 1184, 1190, 1218, 1234, 1242, 1252, 1263, 1288, 1295, 1303, 1308, 1310, 1320, 1329, 1337, 1344, 1352, 1366, 1374, 1380, 1394, 1402, 1404, 1409, 1426, 1455, 1483, 1490, 1492, 1495, 1496, 1507, 1509, 1515, 1525, 1539, 1689, 2999, 3016, 3033, 3040, 3043, 3046, 3047, 3059, 3068, 3070, 3072, 3081, 3087, 3090, 3094, 3104, 3124, 3127, 3133, 3433, 3481, 3555, 3571, 3835
Zero-point energy: 234.4 kcal/mol
Entropy at 298.15 K (vibrations below 60 cm^-1 counted as 60): 587.4 J/(mol K)
Rotational constants (GHz): 0.469, 0.362, 0.285

CCO[C@H]1[C@@H](F)[C@H]2CCC[C@H]2C[C@]1(CNN)NO, C12H24FN3O2

Vibrational wavenumbers, cm⁻¹: 23, 37, 55, 71, 91, 107, 113, 147, 177, 191, 210, 234, 234, 247, 272, 289, 300, 310, 311, 325, 350, 380, 418, 452, 462, 468, 502, 586, 618, 658, 665, 770, 774, 817, 822, 840, 845, 868, 894, 912, 915, 923, 944, 963, 983, 995, 1017, 1031, 1035, 1043, 1053, 1065, 1082, 1123, 1136, 1142, 1150, 1162, 1183, 1190, 1195, 1206, 1215, 1233, 1260, 1266, 1284, 1294, 1303, 1306, 1321, 1330, 1332, 1344, 1350, 1356, 1361, 1371, 1392, 1399, 1402, 1407, 1416, 1419, 1447, 1480, 1491, 1494, 1495, 1496, 1504, 1508, 1519, 1539, 1544, 1662, 2990, 2998, 3026, 3032, 3034, 3045, 3053, 3058, 3071, 3075, 3076, 3086, 3088, 3101, 3105, 3107, 3127, 3128, 3141, 3429, 3450, 3473, 3576, 3836
Zero-point energy: 234.5 kcal/mol
Entropy at 298.15 K (vibrations below 60 cm^-1 counted as 60): 578.4 J/(mol K)
Rotational constants (GHz): 0.506, 0.350, 0.301

CCO[C@H]1[C@@H](F)[C@@H]2CCC[C@H]2C[C@]1(CNN)NO, C12H24FN3O2

Vibrational wavenumbers, cm⁻¹: 30, 53, 54, 72, 85, 93, 109, 127, 144, 160, 198, 225, 236, 253, 261, 265, 293, 307, 314, 323, 339, 348, 360, 421, 450, 478, 517, 571, 606, 636, 666, 725, 779, 821, 830, 837, 849, 890, 898, 914, 922, 936, 960, 973, 983, 1008, 1013, 1020, 1045, 1066, 1082, 1090, 1115, 1132, 1143, 1150, 1154, 1159, 1181, 1188, 1190, 1219, 1221, 1241, 1270, 1276, 1277, 1283, 1302, 1304, 1306, 1327, 1334, 1342, 1345, 1356, 1365, 1369, 1384, 1387, 1400, 1410, 1412, 1440, 1452, 1483, 1492, 1494, 1496, 1502, 1508, 1518, 1522, 1525, 1541, 1682, 2987, 2998, 3001, 3007, 3024, 3038, 3041, 3043, 3046, 3065, 3078, 3089, 3089, 3090, 3096, 3106, 3120, 3128, 3131, 3430, 3444, 3526, 3561, 3836
Zero-point energy: 234.2 kcal/mol
Entropy at 298.15 K (vibrations below 60 cm^-1 counted as 60): 589.0 J/(mol K)
Rotational constants (GHz): 0.528, 0.334, 0.247